**Bond strengths (computed, gas phase, 298.15 K, some bonds left out, ±0.5 kcal/mol)**

CC(C)N(F)C(=O)O:

| bond | radicals formed | bond dissociation enthalpy (kcal/mol) |
| --- | --- | --- |
| C-N | C[CH]C (isopropyl radical) + O=C(O)[N]F | 82.6 |
| F-N | CC(C)[N]C(=O)O + [F] (fluorine atom) | 69.6 |
| C-N | CC(C)[N]F + O=[C]O | 78.0 |
| C-H | [CH2]C(C)N(F)C(=O)O + [H] (hydrogen atom) | 103.0 |
| O-H | CC(C)N(F)C([O])=O + [H] (hydrogen atom) | 110.2 |

C#Cc1cc(Br)cc(S(C)(=O)=O)c1:

| bond | radicals formed | bond dissociation enthalpy (kcal/mol) |
| --- | --- | --- |
| C-C | [C]#C + CS(=O)(=O)c1c[c]cc(Br)c1 | 139.2 |
| C-Br | C#Cc1c[c]cc(S(C)(=O)=O)c1 + [Br] (bromine atom) | 81.4 |
| C-S | C#Cc1c[c]cc(Br)c1 + C[S](=O)=O | 81.7 |
| C-S | C#Cc1cc(Br)cc([S](=O)=O)c1 + [CH3] (methyl radical) | 72.4 |
| C-H | [C]#Cc1cc(Br)cc(S(C)(=O)=O)c1 + [H] (hydrogen atom) | 132.6 |
| C-H | C#Cc1[c]c(Br)cc(S(C)(=O)=O)c1 + [H] (hydrogen atom) | 115.6 |
| C-H | C#Cc1cc(Br)[c]c(S(C)(=O)=O)c1 + [H] (hydrogen atom) | 116.0 |
| C-H | C#Cc1cc(Br)cc(S([CH2])(=O)=O)c1 + [H] (hydrogen atom) | 104.4 |
| C-H | C#Cc1[c]c(S(C)(=O)=O)cc(Br)c1 + [H] (hydrogen atom) | 116.2 |

CN(C)C1COC([N+](=O)[O-])C1:

| bond | radicals formed | bond dissociation enthalpy (kcal/mol) |
| --- | --- | --- |
| C-N | [CH3] (methyl radical) + C[N]C1COC([N+](=O)[O-])C1 | 79.0 |
| C-N | C[N]C + O=[N+]([O-])C1C[CH]CO1 | 78.3 |
| C-H | [CH2]N(C)C1COC([N+](=O)[O-])C1 + [H] (hydrogen atom) | 93.9 |
| C-H | CN(C)[C]1COC([N+](=O)[O-])C1 + [H] (hydrogen atom) | 91.6 |
| C-H | CN(C)C1[CH]OC([N+](=O)[O-])C1 + [H] (hydrogen atom) | 97.5 |
| C-H | CN(C)C1CO[C]([N+](=O)[O-])C1 + [H] (hydrogen atom) | 91.7 |
| C-H | CN(C)C1[CH]C([N+](=O)[O-])OC1 + [H] (hydrogen atom) | 99.7 |
| C-N | CN(C)C1C[CH]OC1 + O=[N+][O-] | 60.1 |

N#CC1CC(S)C(=O)O1:

| bond | radicals formed | bond dissociation enthalpy (kcal/mol) |
| --- | --- | --- |
| C-C | [C]#N + O=C1O[CH]CC1S | 112.5 |
| C-S | N#CC1C[CH]C(=O)O1 + [SH] (sulfanyl radical) | 68.2 |
| C-H | N#C[C]1CC(S)C(=O)O1 + [H] (hydrogen atom) | 89.1 |
| C-H | N#CC1[CH]C(S)C(=O)O1 + [H] (hydrogen atom) | 100.5 |
| C-H | N#CC1C[C](S)C(=O)O1 + [H] (hydrogen atom) | 83.9 |
| S-H | N#CC1CC([S])C(=O)O1 + [H] (hydrogen atom) | 88.9 |

CC(=O)OC(N)C(=O)NCC(C)(C)C:

| bond | radicals formed | bond dissociation enthalpy (kcal/mol) |
| --- | --- | --- |
| C-C | [CH3] (methyl radical) + CC(C)(C)CNC(=O)C(N)O[C]=O | 92.8 |
| C-O | C[C]=O (acetyl radical) + CC(C)(C)CNC(=O)C(N)[O] | 97.8 |
| C-O | CC([O])=O + CC(C)(C)CNC(=O)[CH]N | 79.2 |
| C-N | CC(=O)O[CH]C(=O)NCC(C)(C)C + [NH2] (amino radical) | 85.6 |
| C-C | CC(=O)O[CH]N + CC(C)(C)CN[C]=O | 85.0 |
| C-N | CC(=O)OC(N)[C]=O + CC(C)(C)C[NH] | 100.8 |
| C-N | CC(=O)OC(N)C([NH])=O + [CH2]C(C)(C)C | 100.7 |
| C-C | [CH2]NC(=O)C(N)OC(C)=O + C[C](C)C (tert-butyl radical) | 80.5 |
| C-C | C[C](C)CNC(=O)C(N)OC(C)=O + [CH3] (methyl radical) | 88.0 |
| C-H | [CH2]C(=O)OC(N)C(=O)NCC(C)(C)C + [H] (hydrogen atom) | 99.7 |
| C-H | CC(=O)O[C](N)C(=O)NCC(C)(C)C + [H] (hydrogen atom) | 86.8 |
| N-H | CC(=O)OC([NH])C(=O)NCC(C)(C)C + [H] (hydrogen atom) | 102.7 |
| N-H | CC(=O)OC(N)C(=O)[N]CC(C)(C)C + [H] (hydrogen atom) | 109.3 |
| C-H | CC(=O)OC(N)C(=O)N[CH]C(C)(C)C + [H] (hydrogen atom) | 94.7 |
| C-H | [CH2]C(C)(C)CNC(=O)C(N)OC(C)=O + [H] (hydrogen atom) | 101.5 |

c1ccc(-c2csc(C3CC3)n2)cc1:

| bond | radicals formed | bond dissociation enthalpy (kcal/mol) |
| --- | --- | --- |
| C-C | [c]1ccccc1 (phenyl radical) + [c]1csc(C2CC2)n1 | 121.2 |
| C-C | [c]1nc(-c2ccccc2)cs1 + [CH]1CC1 | 114.8 |
| C-H | [c]1ccc(-c2csc(C3CC3)n2)cc1 + [H] (hydrogen atom) | 112.9 |
| C-H | [c]1cccc(-c2csc(C3CC3)n2)c1 + [H] (hydrogen atom) | 112.5 |
| C-H | [c]1ccccc1-c1csc(C2CC2)n1 + [H] (hydrogen atom) | 112.0 |
| C-H | [c]1sc(C2CC2)nc1-c1ccccc1 + [H] (hydrogen atom) | 117.9 |
| C-H | c1ccc(-c2csc([C]3CC3)n2)cc1 + [H] (hydrogen atom) | 98.6 |
| C-H | [CH]1CC1c1nc(-c2ccccc2)cs1 + [H] (hydrogen atom) | 108.9 |

Fc1nccc(C2CC2)n1:

| bond | radicals formed | bond dissociation enthalpy (kcal/mol) |
| --- | --- | --- |
| C-F | [F] (fluorine atom) + [c]1nccc(C2CC2)n1 | 129.5 |
| C-C | Fc1n[c]ccn1 + [CH]1CC1 | 113.4 |
| C-H | Fc1n[c]cc(C2CC2)n1 + [H] (hydrogen atom) | 108.1 |
| C-H | Fc1nc[c]c(C2CC2)n1 + [H] (hydrogen atom) | 115.9 |
| C-H | Fc1nccc([C]2CC2)n1 + [H] (hydrogen atom) | 102.5 |
| C-H | Fc1nccc(C2[CH]C2)n1 + [H] (hydrogen atom) | 110.9 |